Tautomers, calculated (gas phase, 298.15 K, ±0.3 to 0.7 kcal/mol)

tautomer A: tautomer B, ΔH (A to B) (kcal/mol), ΔG (A to B) (kcal/mol)
C=NC(O)=CCF: C=NC(=O)CCF, -11.8, -12.5
C=C(O)NC1CCC(S(C)(=O)=O)C(=C(C)O)C1: CC(=O)NC1CCC(S(C)(=O)=O)C(C(C)=O)C1, -36.9, -38.2
CC(=O)NC1CCC(S(C)(=O)=O)C(=C(C)O)C1: CC(=O)NC1CCC(S(C)(=O)=O)C(C(C)=O)C1, -10.2, -10.3
C=C(O)C1CC(N=C(C)O)CCC1S(C)(=O)=O: CC(=O)NC1CCC(S(C)(=O)=O)C(C(C)=O)C1, -25.0, -25.6
C=C(O)C1CC(NC(C)=O)CCC1S(C)(=O)=O: CC(=O)NC1CCC(S(C)(=O)=O)C(C(C)=O)C1, -12.8, -13.8
CS(=O)(=O)CC(=O)C(O)=COC(F)(F)F: CS(=O)(=O)CC(=O)C(=O)COC(F)(F)F, -1.2, -1.3
CS(=O)(=O)C=C(O)C(O)=COC(F)(F)F: CS(=O)(=O)CC(=O)C(=O)COC(F)(F)F, -5.1, -5.3
CS(=O)(=O)C=C(O)C(=O)COC(F)(F)F: CS(=O)(=O)CC(=O)C(=O)COC(F)(F)F, -1.4, -1.7
CCC1CC(C)CC=C1O: CCC1CC(C)CCC1=O, -10.7, -10.7
CCC1=C(O)CCC(C)C1: CCC1CC(C)CCC1=O, -9.3, -9.0